Calculated reaction enthalpies from bond strengths (isolated molecules, 298.15 K, bond dissociation enthalpies in kcal/mol, ±0.5 kcal/mol)

O=CCCc1cccs1 + bromine, BrBr → hydrogen bromide, Br + O=CCC(Br)c1cccs1; broken H-C in O=CCCc1cccs1 84.8, Br-Br in bromine, BrBr 46.0; formed H-Br in hydrogen bromide, Br 87.2, C-Br in O=CCC(Br)c1cccs1 54.0; ΔH 130.8 - 141.2 = -10.4 kcal/mol